## Calculated vibrations of CP(C)[C@H]([P@](C)c1cnoc1)S(C)(=O)=O, C8H15NO3P2S (isolated molecules, harmonic)

Vibrational wavenumbers, cm⁻¹: 51, 56, 71, 83, 95, 144, 153, 164, 176, 196, 206, 208, 214, 223, 240, 244, 271, 276, 312, 334, 352, 392, 460, 488, 536, 603, 630, 665, 691, 719, 728, 745, 762, 811, 837, 856, 873, 891, 907, 912, 914, 928, 936, 972, 976, 981, 996, 1090, 1156, 1163, 1168, 1171, 1261, 1318, 1321, 1335, 1337, 1346, 1359, 1458, 1460, 1467, 1468, 1472, 1473, 1477, 1487, 1488, 1599, 3032, 3036, 3037, 3042, 3058, 3116, 3125, 3128, 3129, 3149, 3152, 3164, 3176, 3261, 3273
Zero-point energy: 144.4 kcal/mol
Entropy at 298.15 K (vibrations below 60 cm^-1 counted as 60): 564.1 J/(mol K)
Rotational constants (GHz): 0.621, 0.366, 0.342